A relaxed molecule, computed positions (Å). Atoms in the order of the SMILES, hydrogens last

FC(F)[C@H]1C=C1Br

| atom | x (Å) | y (Å) | z (Å) |
| --- | --- | --- | --- |
| F1 | 0.113 | -0.880 | -2.104 |
| C2 | 0.455 | -0.879 | -0.786 |
| F3 | 1.782 | -1.174 | -0.730 |
| C4 | 0.200 | 0.466 | -0.185 |
| C5 | -1.176 | 0.776 | 0.384 |
| C6 | -0.228 | 0.570 | 1.235 |
| Br7 | 0.344 | 0.501 | 2.979 |
| H8 | -0.097 | -1.677 | -0.289 |
| H9 | 0.792 | 1.257 | -0.640 |
| H10 | -2.185 | 1.040 | 0.135 |